Calculated deprotonation enthalpy by substituent (isolated molecules, 298.15 K, ±0.03 eV)

substituent: molecule | product | deprotonation enthalpy (eV)
- trimethylsilyl: CC(C[Si](C)(C)C)OC(=O)COC(F)(F)F | CC(C[Si](C)(C)C)OC(=O)[CH-]OC(F)(F)F | 15.373
- mercapto: CC(CS)OC(=O)COC(F)(F)F | CC(CS)OC(=O)[CH-]OC(F)(F)F | 15.326
- chloro: CC(CCl)OC(=O)COC(F)(F)F | CC(CCl)OC(=O)[CH-]OC(F)(F)F | 15.257
- methoxy: COCC(C)OC(=O)COC(F)(F)F | COCC(C)OC(=O)[CH-]OC(F)(F)F | 15.432
- 2-hydroxyethyl: CC(CCCO)OC(=O)COC(F)(F)F | CC(CCCO)OC(=O)[CH-]OC(F)(F)F | 15.284
- H: CC(C)OC(=O)COC(F)(F)F | CC(C)OC(=O)[CH-]OC(F)(F)F | 15.531